A relaxed molecule: calculated positions (Å); atoms in no particular order

atom x y z
H1 -0.379 -0.632 -1.679
H2 1.715 1.411 0.774
C3 1.342 0.692 -1.297
C4 2.551 0.001 -0.709
C5 -2.816 0.565 1.115
O6 -2.077 0.102 0.068
H7 3.420 -0.055 -1.348
C8 2.361 -1.188 0.201
H9 -0.576 1.450 0.582
N10 1.963 -3.371 -1.197
H11 3.232 -1.328 0.841
H12 -4.758 0.318 1.925
O13 -2.430 1.400 1.884
C14 -4.142 -0.128 1.154
C15 2.147 1.359 -0.215
H16 1.498 -1.036 0.847
H17 1.499 1.072 -2.297
H18 2.759 2.207 -0.487
H19 -4.627 -0.055 0.183
H20 -3.986 -1.184 1.367
C21 -0.022 0.172 -1.047
C22 2.141 -2.418 -0.565
C23 -0.818 0.647 -0.096

Bonds of each atom but hydrogen, with their lengths:
C3: C4 1.512, C15 1.505, H17 1.081, C21 1.481
C4: C3 1.512, H7 1.080, C8 1.509, C15 1.500
C5: O6 1.363, O13 1.199, C14 1.497
O6: C5 1.363, C23 1.382
C8: C4 1.509, H11 1.090, H16 1.089, C22 1.466
N10: C22 1.157
O13: C5 1.199
C14: C5 1.497, H12 1.083, H19 1.088, H20 1.089
C15: H2 1.080, C3 1.505, C4 1.500, H18 1.081
C21: H1 1.083, C3 1.481, C23 1.328
C22: C8 1.466, N10 1.157
C23: O6 1.382, H9 1.078, C21 1.328

Double bonds: C5=O13, C21=C23
Triple bond: N10#C22

C23=C21 E: O6 and C3 on opposite sides

SMILES: CC(=O)O/C=C/[C@H]1C[C@H]1CC#N

Atoms in the order of the SMILES: C14, C5, O13, O6, C23, C21, C3, C15, C4, C8, C22, N10